Conformers (computed, gas phase, atoms numbered as in the SMILES, hydrogens last, machine-learned potential, ±0.4 kJ/mol):

**COC(=O)Cc1ccc([N+](=O)[O-])cc1**

conformer	shape	relative energy (kJ/mol)
1	C1-O2-C3-O4 -1°; O2-C3-C5-C6 -94°; C3-C5-C6-C7 -67°; C8-C9-N10-O11 0°	0.0
2	C1-O2-C3-O4 -2°; O2-C3-C5-C6 -90°; C3-C5-C6-C7 -79°; C8-C9-N10-O11 -1°	0.1
3	C1-O2-C3-O4 -1°; O2-C3-C5-C6 155°; C3-C5-C6-C7 67°; C8-C9-N10-O11 0°	1.0
4	C1-O2-C3-O4 -180°; O2-C3-C5-C6 -81°; C3-C5-C6-C7 -44°; C8-C9-N10-O11 180°	32.6

**CN(C)NC(=S)NOc1ccccc1**

conformer	shape	relative energy (kJ/mol)
1	C1-N2-N4-C5 -131°; N2-N4-C5-S6 -156°; N4-C5-N7-O8 42°; C5-N7-O8-C9 -125°; N7-O8-C9-C10 2°	0.0
2	C1-N2-N4-C5 -63°; N2-N4-C5-S6 -3°; N4-C5-N7-O8 24°; C5-N7-O8-C9 -116°; N7-O8-C9-C10 8°	0.2
3	C1-N2-N4-C5 115°; N2-N4-C5-S6 175°; N4-C5-N7-O8 156°; C5-N7-O8-C9 105°; N7-O8-C9-C10 171°	1.2
4	C1-N2-N4-C5 144°; N2-N4-C5-S6 -4°; N4-C5-N7-O8 26°; C5-N7-O8-C9 -114°; N7-O8-C9-C10 3°	2.4
5	C1-N2-N4-C5 119°; N2-N4-C5-S6 -2°; N4-C5-N7-O8 -27°; C5-N7-O8-C9 120°; N7-O8-C9-C10 176°	3.3

**CCCC[C@H](Br)[N+](=O)[O-]**

conformer	shape	relative energy (kJ/mol)
1	C1-C2-C3-C4 -179°; C2-C3-C4-C5 179°; C3-C4-C5-Br6 -179°; C4-C5-N7-O8 -129°	0.0
2	C1-C2-C3-C4 175°; C2-C3-C4-C5 61°; C3-C4-C5-Br6 177°; C4-C5-N7-O8 57°	1.0
3	C1-C2-C3-C4 66°; C2-C3-C4-C5 176°; C3-C4-C5-Br6 -179°; C4-C5-N7-O8 -129°	2.2
4	C1-C2-C3-C4 57°; C2-C3-C4-C5 57°; C3-C4-C5-Br6 178°; C4-C5-N7-O8 54°	2.5
5	C1-C2-C3-C4 179°; C2-C3-C4-C5 -179°; C3-C4-C5-Br6 -68°; C4-C5-N7-O8 51°	2.8

**Cc1ccc(NC(=O)[C@H]2CCCCc3n[nH]cc3C2)cc1**

conformer	shape	relative energy (kJ/mol)
1	C4-C5-N6-C7 174°; C5-N6-C7-O8 4°; N6-C7-C9-C10 -53°	0.0
2	C4-C5-N6-C7 173°; C5-N6-C7-O8 4°; N6-C7-C9-C10 83°	1.7
3	C4-C5-N6-C7 0°; C5-N6-C7-O8 2°; N6-C7-C9-C10 110°	3.7
4	C4-C5-N6-C7 179°; C5-N6-C7-O8 2°; N6-C7-C9-C10 103°	3.7
5	C4-C5-N6-C7 10°; C5-N6-C7-O8 -3°; N6-C7-C9-C10 151°	4.3

**c1ccc(Oc2cc(-c3ccccc3)[nH]n2)cc1**

conformer	shape	relative energy (kJ/mol)
1	C3-C4-O5-C6 -31°; C4-O5-C6-C7 -45°; C7-C8-C9-C10 -148°	0.0
2	C3-C4-O5-C6 -47°; C4-O5-C6-C7 165°; C7-C8-C9-C10 -31°	0.4
3	C3-C4-O5-C6 -105°; C4-O5-C6-C7 -176°; C7-C8-C9-C10 30°	1.2
4	C3-C4-O5-C6 -81°; C4-O5-C6-C7 -6°; C7-C8-C9-C10 -150°	2.4
5	C3-C4-O5-C6 0°; C4-O5-C6-C7 -180°; C7-C8-C9-C10 180°	4.3

**C=CC[C@H](CCSC)N(C)C**

conformer	shape	relative energy (kJ/mol)
1	C1-C2-C3-C4 117°; C2-C3-C4-C5 -71°; C3-C4-C5-C6 177°; C4-C5-C6-S7 -180°; C5-C6-S7-C8 69°	0.0
2	C1-C2-C3-C4 -7°; C2-C3-C4-C5 -76°; C3-C4-C5-C6 172°; C4-C5-C6-S7 -67°; C5-C6-S7-C8 176°	4.2
3	C1-C2-C3-C4 -128°; C2-C3-C4-C5 -173°; C3-C4-C5-C6 174°; C4-C5-C6-S7 -68°; C5-C6-S7-C8 178°	4.8
4	C1-C2-C3-C4 -114°; C2-C3-C4-C5 42°; C3-C4-C5-C6 168°; C4-C5-C6-S7 -66°; C5-C6-S7-C8 -69°	6.2
5	C1-C2-C3-C4 119°; C2-C3-C4-C5 -175°; C3-C4-C5-C6 70°; C4-C5-C6-S7 174°; C5-C6-S7-C8 178°	6.2